Computed bond strengths of C#CCOC1CC1 (isolated molecules, 298.15 K, from a machine-learned potential, ±0.4 kcal/mol):

bond,radicals formed,bond dissociation enthalpy (kcal/mol)
C-O,C#C[CH2] + [O]C1CC1,59.9
C-H,C#C[CH]OC1CC1 + [H],84.7
C-O,C#CC[O] + [CH]1CC1,95.5
C-H,C#CCO[C]1CC1 + [H],104.0
C-H,C#CCOC1[CH]C1 + [H],108.9
C-C,[C]#C + [CH2]OC1CC1,119.8
C-H,[C]#CCOC1CC1 + [H],133.1